Calculated conformers (gas phase, atoms numbered as in the SMILES, hydrogens last, machine-learned potential, ±0.4 kJ/mol):

Oc1cccc(/C=C/CCl)c1:

conformer  shape                                                     energy above the lowest (kJ/mol)
1          H12-O1-C2-C3 -180°; C5-C6-C7-C8 174°; C7-C8-C9-Cl10 118°  0.00
2          H12-O1-C2-C3 0°; C5-C6-C7-C8 172°; C7-C8-C9-Cl10 117°     0.12
3          H12-O1-C2-C3 0°; C5-C6-C7-C8 12°; C7-C8-C9-Cl10 117°      0.14
4          H12-O1-C2-C3 180°; C5-C6-C7-C8 11°; C7-C8-C9-Cl10 116°    0.72

Oc1cccc(/C=C\CCl)c1:

conformer  shape                                                    energy above the lowest (kJ/mol)
1          H12-O1-C2-C3 180°; C5-C6-C7-C8 141°; C7-C8-C9-Cl10 103°  0.00
2          H12-O1-C2-C3 0°; C5-C6-C7-C8 41°; C7-C8-C9-Cl10 -105°    2.10
3          H12-O1-C2-C3 1°; C5-C6-C7-C8 141°; C7-C8-C9-Cl10 104°    2.89

Oc1cccc(/C=C/Cc2ccccc2)c1:

conformer  shape                                                                        energy above the lowest (kJ/mol)
1          H17-O1-C2-C3 -180°; C5-C6-C7-C8 176°; C7-C8-C9-C10 121°; C8-C9-C10-C11 -55°  0.00
2          H17-O1-C2-C3 -1°; C5-C6-C7-C8 167°; C7-C8-C9-C10 1°; C8-C9-C10-C11 90°       0.03
3          H17-O1-C2-C3 -180°; C5-C6-C7-C8 -11°; C7-C8-C9-C10 0°; C8-C9-C10-C11 91°     0.07
4          H17-O1-C2-C3 0°; C5-C6-C7-C8 177°; C7-C8-C9-C10 118°; C8-C9-C10-C11 128°     0.31
5          H17-O1-C2-C3 -1°; C5-C6-C7-C8 -3°; C7-C8-C9-C10 121°; C8-C9-C10-C11 123°     0.41

S/C=C/c1cccc(-c2ccc(Cl)cc2)c1:

conformer  shape                                                   energy above the lowest (kJ/mol)
1          H17-S1-C2-C3 3°; C2-C3-C4-C5 -165°; C7-C8-C9-C10 38°    0.00
2          H17-S1-C2-C3 2°; C2-C3-C4-C5 17°; C7-C8-C9-C10 -142°    0.11
3          H17-S1-C2-C3 150°; C2-C3-C4-C5 160°; C7-C8-C9-C10 138°  0.53
4          H17-S1-C2-C3 152°; C2-C3-C4-C5 -16°; C7-C8-C9-C10 40°   0.54
5          H17-S1-C2-C3 151°; C2-C3-C4-C5 -18°; C7-C8-C9-C10 140°  0.58